## Conformers, calculated (isolated molecules, atoms numbered as in the SMILES, hydrogens last, ±0.1 kcal/mol)

### O=C1[C@@H](c2ccc(F)cc2)CC[C@@H]1C1CCC1

{"conformer": "1", "shape": "C2-C3-C4-C5 -134°; C12-C13-C14-C15 63°", "relative_energy_kcal_per_mol": 0.00}
{"conformer": "2", "shape": "C2-C3-C4-C5 125°; C12-C13-C14-C15 51°", "relative_energy_kcal_per_mol": 0.06}
{"conformer": "3", "shape": "C2-C3-C4-C5 48°; C12-C13-C14-C15 180°", "relative_energy_kcal_per_mol": 0.24}
{"conformer": "4", "shape": "C2-C3-C4-C5 110°; C12-C13-C14-C15 71°", "relative_energy_kcal_per_mol": 0.59}
{"conformer": "5", "shape": "C2-C3-C4-C5 128°; C12-C13-C14-C15 -48°", "relative_energy_kcal_per_mol": 0.97}

### O=C1[C@@H](c2ccc([N+](=O)[O-])cc2)CC[C@@H]1[N+](=O)[O-]

{"conformer": "1", "shape": "C2-C3-C4-C5 121°; C6-C7-N8-O9 -180°; C14-C15-N16-O17 126°", "relative_energy_kcal_per_mol": 0.00}
{"conformer": "2", "shape": "C2-C3-C4-C5 106°; C6-C7-N8-O9 180°; C14-C15-N16-O17 106°", "relative_energy_kcal_per_mol": 0.75}
{"conformer": "3", "shape": "C2-C3-C4-C5 -168°; C6-C7-N8-O9 0°; C14-C15-N16-O17 102°", "relative_energy_kcal_per_mol": 1.66}

### O=C1[C@H](C(F)F)CC[C@@H]1c1ccccc1

{"conformer": "1", "shape": "C2-C3-C4-F5 -65°; C8-C9-C10-C11 113°", "relative_energy_kcal_per_mol": 0.00}
{"conformer": "2", "shape": "C2-C3-C4-F5 176°; C8-C9-C10-C11 178°", "relative_energy_kcal_per_mol": 0.73}
{"conformer": "3", "shape": "C2-C3-C4-F5 174°; C8-C9-C10-C11 -9°", "relative_energy_kcal_per_mol": 0.76}
{"conformer": "4", "shape": "C2-C3-C4-F5 174°; C8-C9-C10-C11 82°", "relative_energy_kcal_per_mol": 0.99}
{"conformer": "5", "shape": "C2-C3-C4-F5 -53°; C8-C9-C10-C11 113°", "relative_energy_kcal_per_mol": 2.64}

### O=C1[C@H](C2CCC2)CC[C@@H]1c1ccccc1

{"conformer": "1", "shape": "C2-C3-C4-C5 -169°; C9-C10-C11-C12 0°", "relative_energy_kcal_per_mol": 0.00}
{"conformer": "2", "shape": "C2-C3-C4-C5 69°; C9-C10-C11-C12 -71°", "relative_energy_kcal_per_mol": 0.06}
{"conformer": "3", "shape": "C2-C3-C4-C5 -49°; C9-C10-C11-C12 -180°", "relative_energy_kcal_per_mol": 0.09}
{"conformer": "4", "shape": "C2-C3-C4-C5 68°; C9-C10-C11-C12 -7°", "relative_energy_kcal_per_mol": 0.36}
{"conformer": "5", "shape": "C2-C3-C4-C5 -43°; C9-C10-C11-C12 -2°", "relative_energy_kcal_per_mol": 0.51}